**Conformers (calculated, isolated molecules, atoms numbered as in the SMILES, hydrogens last, ±0.1 kcal/mol)**

**CSc1cccnc1C(F)F**

conformer: shape, energy above the lowest (kcal/mol)
1: C1-S2-C3-C4 88°; N7-C8-C9-F10 119°, 0.00
2: C1-S2-C3-C4 95°; N7-C8-C9-F10 21°, 0.47

**COC[N@@]1C[C@@H]1C1CCC1**

1: C1-O2-C3-N4 -68°; O2-C3-N4-C5 -155°; C5-C6-C7-C8 -33°, 0.00
2: C1-O2-C3-N4 66°; O2-C3-N4-C5 87°; C5-C6-C7-C8 -136°, 0.29
3: C1-O2-C3-N4 -65°; O2-C3-N4-C5 -149°; C5-C6-C7-C8 -152°, 0.73
4: C1-O2-C3-N4 178°; O2-C3-N4-C5 -35°; C5-C6-C7-C8 -31°, 0.91
5: C1-O2-C3-N4 -71°; O2-C3-N4-C5 -154°; C5-C6-C7-C8 -40°, 0.97

**COC(=O)[C@@H]1C[C@H](C#N)CCC1=O**

1: C1-O2-C3-O4 -5°; O2-C3-C5-C6 -49°, 0.00
2: C1-O2-C3-O4 4°; O2-C3-C5-C6 128°, 0.17
3: C1-O2-C3-O4 4°; O2-C3-C5-C6 -155°, 0.33
4: C1-O2-C3-O4 -4°; O2-C3-C5-C6 42°, 1.06